Distorted molecules: computed positions (Å) and forces (meV/Å, ±9); atoms in the order of the SMILES, hydrogens last

**C=C(C)[C@H]1CC(=O)OC1=O**

Energy above the relaxed shape: 3823 meV

atom	x (Å)	y (Å)	z (Å)	Fx (meV/Å)	Fy (meV/Å)	Fz (meV/Å)
C1	0.226	1.712	0.621	-1458	-1385	-1204
C2	0.230	0.376	0.847	5111	3571	3808
C3	1.211	-0.346	1.913	-2826	5011	2595
C4	-0.280	-0.558	0.037	-8302	-7340	-3310
C5	-1.475	-0.196	-0.976	30	2271	1295
C6	-0.668	0.015	-2.251	-4452	3326	-2035
O7	-1.124	0.755	-3.148	2573	-2553	1866
O8	0.471	-0.688	-2.198	-1810	2910	-4604
C9	0.617	-1.159	-1.001	-8349	7770	1539
O10	1.410	-1.862	-0.866	12623	-11803	3402
H11	-0.409	2.123	-0.205	715	-279	951
H12	0.806	2.377	1.190	552	731	695
H13	1.639	0.596	2.546	-553	-2372	-1387
H14	0.446	-0.801	2.643	1640	-81	-1109
H15	2.006	-0.935	1.533	268	-763	-421
H16	-0.845	-1.516	0.686	2206	2313	-1494
H17	-2.349	-0.882	-1.158	1358	189	455
H18	-1.947	0.795	-0.607	675	-1516	-1043

**COC(=O)[C@H]1N[C@H]1B(O)O**

Energy above the relaxed shape: 243 meV

atom	x (Å)	y (Å)	z (Å)	Fx (meV/Å)	Fy (meV/Å)	Fz (meV/Å)
C1	-2.408	1.013	1.778	-10	21	38
O2	-1.445	-0.018	1.522	4	6	-69
C3	-0.982	-0.042	0.268	60	-72	74
O4	-1.347	0.718	-0.595	73	74	-99
C5	0.031	-1.123	0.107	-7	-19	32
N6	0.268	-1.565	-1.255	11	-3	10
C7	1.365	-0.871	-0.546	-115	29	-41
B8	1.851	0.509	-1.152	1227	-585	618
O9	1.139	1.364	-1.845	-4768	-349	-652
O10	3.153	0.893	-1.008	455	-260	285
H11	-3.278	0.880	1.141	-6	-2	-5
H12	-2.674	0.906	2.823	-3	0	-10
H13	-1.971	1.990	1.589	4	-8	-5
H14	0.022	-1.853	0.905	-7	15	-20
H15	0.428	-2.566	-1.260	-8	6	-9
H16	2.132	-1.521	-0.131	-7	37	-13
H17	0.124	1.052	-1.818	3030	1103	-156
H18	3.686	0.263	-0.527	69	3	18

**N#CCN(C=O)Cc1ccco1**

Energy above the relaxed shape: 7886 meV

atom	x (Å)	y (Å)	z (Å)	Fx (meV/Å)	Fy (meV/Å)	Fz (meV/Å)
N1	-1.292	-3.236	-0.163	-4474	-28967	-17330
C2	-1.158	-2.396	0.339	4465	30565	18324
C3	-1.010	-1.089	1.101	-1975	1555	-926
N4	0.336	-0.618	1.205	-2715	-827	9336
C5	0.902	-0.430	2.572	-2140	700	227
O6	0.267	-0.402	3.662	2080	-530	-4139
C7	1.069	-0.471	0.145	5473	-4009	-4191
C8	0.555	0.424	-0.774	-1992	6333	-7451
C9	-0.033	0.431	-2.236	3718	7980	10188
C10	-0.456	1.799	-2.365	-1671	-3789	-5129
C11	-0.036	2.507	-1.387	2268	-7416	1331
O12	0.685	1.943	-0.420	-894	-4986	-425
H13	-1.708	-0.242	0.690	1364	-1674	-466
H14	-1.482	-1.051	2.072	449	-1104	635
H15	1.987	-0.159	2.426	-857	-343	511
H16	2.135	-0.176	0.438	-1120	-733	-476
H17	1.036	-1.582	-0.497	767	2649	1327
H18	-0.213	-0.445	-2.469	-2162	-7875	-3578
H19	-0.997	2.101	-3.274	335	321	848
H20	-0.071	3.384	-1.257	-917	12150	1385

**C=C(C)/C=C/[C@H]1C[C@@H]1COC**

Energy above the relaxed shape: 1498 meV

atom	x (Å)	y (Å)	z (Å)	Fx (meV/Å)	Fy (meV/Å)	Fz (meV/Å)
C1	1.100	4.277	-0.099	-822	2093	-418
C2	1.328	2.994	0.167	2841	-52	258
C3	2.793	2.464	0.313	-1653	5020	-5511
C4	0.261	2.072	0.331	-582	-567	292
C5	0.384	0.787	0.619	3131	-1130	-70
C6	-0.631	-0.245	0.705	-57	1657	686
C7	-2.006	0.032	0.177	-3512	990	879
C8	-1.112	-0.923	-0.462	495	-2682	-3996
C9	-1.424	-2.408	-0.453	-1947	-1051	561
O10	-0.282	-3.224	-0.489	1248	963	-221
C11	-0.466	-4.635	-0.452	-657	2031	-1926
H12	1.869	5.085	-0.297	-849	-1374	418
H13	0.033	4.620	-0.132	1098	-252	-114
H14	2.964	1.742	-0.434	301	-917	-973
H15	2.958	2.070	1.170	1031	-2456	5776
H16	3.505	3.336	0.123	-911	-1197	352
H17	-0.725	2.421	0.230	-1145	780	-203
H18	1.447	0.394	0.708	-1342	397	28
H19	-0.555	-0.855	1.556	-69	-682	1110
H20	-2.913	-0.408	0.786	1911	1020	-1321
H21	-2.250	1.010	-0.383	569	-1754	1161
H22	-0.732	-0.691	-1.479	18	418	958
H23	-2.088	-2.682	-1.351	632	504	1164
H24	-2.027	-2.620	0.502	571	55	-1080
H25	-0.964	-4.800	0.446	-733	-1238	1545
H26	-1.067	-4.918	-1.325	-177	-254	255
H27	0.496	-5.077	-0.574	608	-319	387

**COCc1ccc(SC)cc1**

Energy above the relaxed shape: 3938 meV

atom	x (Å)	y (Å)	z (Å)	Fx (meV/Å)	Fy (meV/Å)	Fz (meV/Å)
C1	1.671	1.561	2.595	-3384	533	4118
O2	1.434	2.365	1.574	1268	1895	-4943
C3	1.960	1.746	0.225	1026	-964	6236
C4	1.049	0.698	-0.134	-3534	2369	493
C5	-0.311	0.922	-0.054	-1950	-2761	-2093
C6	-1.284	-0.140	-0.592	9139	1228	881
C7	-0.831	-1.238	-1.221	5223	-717	1926
S8	-1.692	-2.621	-1.730	-1379	-197	-36
C9	-3.422	-2.063	-1.384	2003	3053	-4674
C10	0.765	-1.437	-1.036	-8741	-5450	-4205
C11	1.453	-0.498	-0.586	8218	947	1361
H12	2.645	1.254	2.810	1842	-356	64
H13	0.989	0.741	2.504	-87	-1378	347
H14	1.229	2.163	3.517	1201	-1283	-1386
H15	2.983	1.390	0.533	-803	167	-810
H16	2.003	2.570	-0.338	148	2837	-2476
H17	-0.807	1.835	0.187	295	531	519
H18	-2.195	0.038	-0.641	-8163	2025	155
H19	-3.629	-1.863	-0.409	-285	539	2727
H20	-4.050	-2.781	-1.790	-1107	-1399	-608
H21	-3.574	-1.058	-2.089	223	-2457	2015
H22	1.045	-2.397	-1.460	682	291	386
H23	2.597	-0.717	-0.547	-1836	549	0

**CC#C[C@H](C=O)/C=C/[C@H]1CO1**

Energy above the relaxed shape: 550 meV

atom	x (Å)	y (Å)	z (Å)	Fx (meV/Å)	Fy (meV/Å)	Fz (meV/Å)
C1	-0.812	-3.651	-1.079	0	-19	-9
C2	-0.148	-2.570	-0.358	16	35	21
C3	0.420	-1.683	0.230	-22	-5	-39
C4	1.063	-0.620	0.998	108	99	83
C5	0.441	-0.571	2.391	-32	18	6
O6	1.080	-0.499	3.407	20	-6	20
C7	0.904	0.755	0.396	1860	2663	1655
C8	0.125	1.040	-0.646	187	200	171
C9	-0.035	2.410	-1.177	-10	92	15
C10	-0.774	3.439	-0.433	51	-34	-24
O11	0.653	3.452	-0.492	-46	14	-50
H12	-1.173	-3.305	-2.046	-1	2	-1
H13	-0.125	-4.478	-1.249	-4	8	4
H14	-1.662	-4.025	-0.512	1	-1	-1
H15	2.124	-0.836	1.135	2	2	5
H16	-0.664	-0.579	2.396	5	-2	-3
H17	1.561	1.710	0.985	-2133	-3035	-1898
H18	-0.414	0.251	-1.157	9	-36	26
H19	-0.011	2.504	-2.258	4	-6	2
H20	-1.183	3.174	0.533	-7	-1	16
H21	-1.261	4.243	-0.968	-9	13	0